# Vibrations of C=C[C@@H](S/C=C\c1ccc(OC)cc1)C(=C)C, C15H18OS, computed (gas phase, harmonic)

Harmonic vibrations (cm^-1): 10, 20, 40, 46, 64, 70, 95, 114, 145, 168, 197, 224, 248, 248, 272, 293, 314, 362, 409, 422, 427, 469, 494, 520, 526, 542, 624, 644, 659, 689, 712, 719, 750, 784, 811, 821, 846, 865, 879, 917, 944, 944, 952, 953, 976, 1007, 1015, 1029, 1040, 1072, 1083, 1133, 1153, 1183, 1198, 1203, 1213, 1215, 1239, 1291, 1292, 1314, 1322, 1342, 1353, 1394, 1414, 1447, 1451, 1463, 1480, 1487, 1502, 1506, 1518, 1551, 1617, 1644, 1661, 1688, 1695, 3022, 3038, 3068, 3090, 3102, 3132, 3140, 3146, 3148, 3158, 3168, 3174, 3178, 3199, 3206, 3221, 3229, 3240
Zero-point energy: 181.7 kcal/mol
Entropy at 298.15 K (vibrations below 60 cm^-1 counted as 60): 580.5 J/(mol K)
Rotational constants (GHz): 0.899, 0.171, 0.156